Isomers, calculated (isolated molecules, 298.15 K)

C4H11NSi (±0.7 kJ/mol)

| isomer | enthalpy above the lowest of these (kJ/mol) |
| --- | --- |
| CCC/N=C\[SiH3] | 7 |
| CCC/N=C/[SiH3] | 0 |

C10H13F3Si (±3 kJ/mol)

| isomer | enthalpy above the lowest of these (kJ/mol) |
| --- | --- |
| CCC[SiH2]c1ccc(C(F)(F)F)cc1 | 100 |
| C[Si](C)(C)c1ccccc1C(F)(F)F | 10 |
| C[Si](C)(C)c1ccc(C(F)(F)F)cc1 | 1 |
| C[Si](C)(C)c1cccc(C(F)(F)F)c1 | 0 |

C5H5N5O3S2 (±3 kJ/mol)

| isomer | enthalpy above the lowest of these (kJ/mol) |
| --- | --- |
| CS(=O)(=O)c1nc2nc(NO)nnc2s1 | 59 |
| O=S(=O)(Cc1nnno1)Nc1ccsn1 | 0 |